Conformers of C/N=C(\CN(C)C)C(=O)O, calculated (gas phase, atoms numbered as in the SMILES, hydrogens last, ±0.1 kcal/mol)

| conformer | shape | energy above the lowest (kcal/mol) |
| --- | --- | --- |
| 1 | N2-C3-C4-N5 -66°; C3-C4-N5-C6 173°; N2-C3-C8-O9 179°; C3-C8-O10-H22 0°; hydrogen bond O10-H···N2 1.94 Å | 0.00 |
| 2 | N2-C3-C4-N5 90°; C3-C4-N5-C6 64°; N2-C3-C8-O9 175°; C3-C8-O10-H22 1°; hydrogen bond O10-H···N2 1.93 Å | 1.88 |
| 3 | N2-C3-C4-N5 107°; C3-C4-N5-C6 -74°; N2-C3-C8-O9 170°; C3-C8-O10-H22 3°; hydrogen bond O10-H···N2 1.97 Å | 2.25 |
| 4 | N2-C3-C4-N5 116°; C3-C4-N5-C6 165°; N2-C3-C8-O9 34°; C3-C8-O10-H22 2°; hydrogen bond O10-H···N5 1.78 Å | 5.27 |